**Calculated vibrations (gas phase, harmonic)**

CO[C@H](C)OC1(S(=O)(=O)N[C@@H]2CCC[C@H]3OCNCC[C@H]23)CC1, C15H28N2O5S:

Frequencies (harmonic, cm-1): 25, 33, 53, 68, 87, 100, 109, 121, 156, 165, 176, 185, 196, 217, 229, 241, 264, 270, 285, 297, 307, 320, 322, 352, 378, 383, 393, 408, 430, 446, 485, 492, 494, 524, 548, 571, 597, 606, 635, 678, 679, 694, 757, 772, 808, 817, 840, 848, 870, 885, 905, 910, 916, 935, 947, 960, 1003, 1008, 1010, 1014, 1022, 1040, 1064, 1066, 1076, 1084, 1095, 1100, 1116, 1129, 1133, 1152, 1153, 1167, 1174, 1182, 1191, 1194, 1201, 1214, 1243, 1244, 1260, 1268, 1270, 1302, 1304, 1322, 1324, 1339, 1346, 1363, 1370, 1374, 1382, 1388, 1390, 1396, 1402, 1411, 1414, 1417, 1428, 1432, 1451, 1453, 1484, 1488, 1490, 1492, 1494, 1496, 1496, 1498, 1504, 1508, 1509, 1518, 1521, 2974, 3011, 3019, 3029, 3030, 3031, 3033, 3035, 3036, 3044, 3048, 3060, 3066, 3080, 3083, 3090, 3105, 3125, 3125, 3143, 3153, 3156, 3161, 3163, 3251, 3266, 3508, 3529
Zero-point energy: 1166 kJ/mol
Entropy at 298.15 K (vibrations below 60 cm^-1 counted as 60): 644.6 J/(mol K)
Rotational constants (GHz): 0.373, 0.203, 0.175

CO[C@H](C)O[C@@H]1[C@H](Br)C[C@H]2C[C@@H](Nc3nnno3)N[C@]21C(C)C, C14H24BrN5O3:

Frequencies (harmonic, cm-1): 22, 30, 49, 61, 66, 74, 91, 128, 130, 137, 158, 163, 197, 215, 218, 219, 235, 253, 276, 280, 301, 307, 310, 323, 328, 354, 367, 424, 438, 453, 489, 503, 512, 535, 587, 601, 615, 659, 667, 678, 717, 766, 779, 806, 814, 856, 864, 894, 903, 928, 936, 939, 944, 971, 982, 1005, 1012, 1024, 1031, 1035, 1062, 1069, 1088, 1096, 1114, 1118, 1127, 1148, 1156, 1162, 1180, 1189, 1191, 1197, 1202, 1215, 1232, 1237, 1245, 1281, 1288, 1300, 1318, 1328, 1340, 1347, 1351, 1357, 1370, 1385, 1394, 1409, 1417, 1424, 1430, 1433, 1451, 1466, 1472, 1491, 1494, 1498, 1500, 1502, 1507, 1511, 1521, 1524, 1527, 1538, 1632, 3026, 3028, 3031, 3032, 3054, 3055, 3069, 3071, 3075, 3093, 3094, 3095, 3096, 3108, 3110, 3117, 3120, 3132, 3138, 3140, 3144, 3146, 3533, 3600
Zero-point energy: 1038 kJ/mol
Entropy at 298.15 K (vibrations below 60 cm^-1 counted as 60): 663.1 J/(mol K)
Rotational constants (GHz): 0.314, 0.127, 0.107

CO[C@H](C)O[C@H]1CCN[C@H]1/N=C/[C@@H]1CCO[C@@](N)(O)C1, C13H25N3O4:

Frequencies (harmonic, cm-1): 20, 33, 43, 56, 72, 84, 101, 134, 144, 151, 178, 203, 209, 216, 240, 244, 283, 295, 302, 316, 332, 350, 383, 396, 424, 429, 474, 496, 521, 538, 547, 556, 576, 628, 636, 674, 714, 804, 824, 844, 857, 873, 879, 897, 900, 920, 942, 963, 965, 977, 1014, 1015, 1024, 1034, 1058, 1064, 1088, 1103, 1108, 1118, 1128, 1135, 1146, 1151, 1156, 1182, 1188, 1199, 1225, 1233, 1241, 1248, 1283, 1285, 1296, 1298, 1310, 1330, 1339, 1343, 1359, 1369, 1371, 1374, 1379, 1388, 1394, 1411, 1413, 1418, 1443, 1454, 1475, 1478, 1481, 1490, 1493, 1496, 1500, 1516, 1518, 1522, 1656, 1720, 2996, 3004, 3022, 3029, 3031, 3048, 3049, 3050, 3062, 3063, 3068, 3068, 3074, 3088, 3098, 3116, 3120, 3126, 3139, 3144, 3168, 3504, 3569, 3595, 3837
Zero-point energy: 1036 kJ/mol
Entropy at 298.15 K (vibrations below 60 cm^-1 counted as 60): 619.3 J/(mol K)
Rotational constants (GHz): 0.598, 0.160, 0.141

CO[C@H](C)O[C@H]1NC[C@H](/C=N/O)S1, C7H14N2O3S:

Frequencies (harmonic, cm-1): 26, 32, 55, 77, 117, 154, 172, 193, 204, 222, 257, 274, 292, 334, 391, 407, 409, 466, 492, 530, 552, 607, 638, 754, 789, 848, 876, 924, 940, 949, 984, 996, 1061, 1089, 1104, 1125, 1149, 1158, 1162, 1187, 1189, 1217, 1248, 1259, 1284, 1305, 1313, 1364, 1390, 1394, 1404, 1435, 1444, 1476, 1480, 1488, 1497, 1500, 1501, 1518, 1695, 3019, 3039, 3047, 3061, 3089, 3091, 3094, 3121, 3124, 3148, 3152, 3155, 3501, 3845
Zero-point energy: 585 kJ/mol
Entropy at 298.15 K (vibrations below 60 cm^-1 counted as 60): 502.8 J/(mol K)
Rotational constants (GHz): 1.719, 0.305, 0.275

CO[C@H](C)O[C@@H]1NC[C@H](/C=N/O)S1, C7H14N2O3S:

Frequencies (harmonic, cm-1): 27, 41, 82, 100, 130, 148, 171, 193, 231, 239, 285, 295, 311, 352, 363, 399, 417, 459, 517, 532, 611, 634, 674, 723, 785, 838, 877, 891, 924, 946, 980, 989, 1021, 1074, 1094, 1108, 1141, 1164, 1176, 1184, 1195, 1198, 1236, 1259, 1273, 1299, 1313, 1360, 1382, 1396, 1407, 1441, 1447, 1473, 1492, 1498, 1500, 1509, 1517, 1523, 1695, 3036, 3056, 3058, 3082, 3104, 3108, 3110, 3111, 3116, 3145, 3147, 3150, 3501, 3846
Zero-point energy: 587 kJ/mol
Entropy at 298.15 K (vibrations below 60 cm^-1 counted as 60): 493.0 J/(mol K)
Rotational constants (GHz): 0.940, 0.466, 0.404